Binding of pairs of molecules, computed (isolated molecules, best geometry found, against the relaxed molecules far apart, machine-learned potential, ±0.004 eV)

| pair | binding energy (eV) | closest contact |
| --- | --- | --- |
| CN(C)C=S with ClC(Cl)Cl (chloroform) | 0.296 | S···H 2.64 Å |
| [OH3+] (hydronium) with O=CC=O (glyoxal) | 1.490 | H···O 1.43 Å |
| C1CO1 (ethylene oxide) with NO (hydroxylamine) | 0.320 | O···H 1.86 Å |
| [OH-] (hydroxide) with CC(C)(C)C (neopentane) | 0.623 | O···H 2.18 Å |
| O=C(F)CS with OC=O | 0.390 | O···H 1.85 Å |
| COCC#N with C=C (ethylene) | 0.113 | H···H 2.99 Å |
| C=C[S@@](C)=O with C1CO1 (ethylene oxide) | 0.276 | H···O 2.41 Å |
| C[C@@H](CN)CCl with c1cnc[nH]1 | 0.365 | N···H 2.01 Å |
| O=C(O)[C@@H]1CS1 with CC(C)=O (acetone) | 0.456 | H···O 1.74 Å |
| ClC[C@@H]1C=CC1 with Nc1ccccc1 (aniline) | 0.232 | H···C 2.65 Å |
| CNC(C)=O (N-methylacetamide) with CC(C)(C)C (neopentane) | 0.150 | H···H 2.43 Å |
| [SiH3]/C=C/P with c1cc[nH]c1 (pyrrole) | 0.221 | H···C 2.73 Å |